**Bond strengths, calculated (isolated molecules, 298.15 K, ±3 kJ/mol)**

CS(=O)(=O)COC(=O)c1cccc(C2CC2)c1:

bond	radicals formed	bond dissociation enthalpy (kJ/mol)
C-S	C[S](=O)=O + [CH2]OC(=O)c1cccc(C2CC2)c1	280
C-S	[CH3] + O=C(OC[S](=O)=O)c1cccc(C2CC2)c1	301
C-O	[CH2]S(C)(=O)=O + [O]C(=O)c1cccc(C2CC2)c1	367
C-H	CS(=O)(=O)COC(=O)c1cccc([C]2CC2)c1 + [H]	410
C-H	CS(=O)(=O)[CH]OC(=O)c1cccc(C2CC2)c1 + [H]	412
C-O	CS(=O)(=O)C[O] + O=[C]c1cccc(C2CC2)c1	420
C-H	[CH2]S(=O)(=O)COC(=O)c1cccc(C2CC2)c1 + [H]	437
C-H	CS(=O)(=O)COC(=O)c1cccc(C2[CH]C2)c1 + [H]	454
C-C	CS(=O)(=O)CO[C]=O + [c]1cccc(C2CC2)c1	459
C-H	CS(=O)(=O)COC(=O)c1cc[c]c(C2CC2)c1 + [H]	470
C-H	CS(=O)(=O)COC(=O)c1c[c]cc(C2CC2)c1 + [H]	473
C-H	CS(=O)(=O)COC(=O)c1[c]c(C2CC2)ccc1 + [H]	474
C-C	CS(=O)(=O)COC(=O)c1c[c]ccc1 + [CH]1CC1	475
C-H	CS(=O)(=O)COC(=O)c1[c]ccc(C2CC2)c1 + [H]	479

CS(=O)(=O)COC(=O)c1cccc(Cl)c1:

bond	radicals formed	bond dissociation enthalpy (kJ/mol)
C-S	C[S](=O)=O + [CH2]OC(=O)c1cccc(Cl)c1	280
C-S	[CH3] + O=C(OC[S](=O)=O)c1cccc(Cl)c1	302
C-O	[CH2]S(C)(=O)=O + [O]C(=O)c1cccc(Cl)c1	369
C-Cl	CS(=O)(=O)COC(=O)c1c[c]ccc1 + [Cl]	404
C-H	CS(=O)(=O)[CH]OC(=O)c1cccc(Cl)c1 + [H]	415
C-O	CS(=O)(=O)C[O] + O=[C]c1cccc(Cl)c1	420
C-H	[CH2]S(=O)(=O)COC(=O)c1cccc(Cl)c1 + [H]	437
C-C	CS(=O)(=O)CO[C]=O + Clc1c[c]ccc1	455
C-H	CS(=O)(=O)COC(=O)c1c[c]cc(Cl)c1 + [H]	475
C-H	CS(=O)(=O)COC(=O)c1cc[c]c(Cl)c1 + [H]	480
C-H	CS(=O)(=O)COC(=O)c1[c]ccc(Cl)c1 + [H]	481
C-H	CS(=O)(=O)COC(=O)c1[c]c(Cl)ccc1 + [H]	485

CS(=O)(=O)COC(=O)c1cccc(F)c1:

bond	radicals formed	bond dissociation enthalpy (kJ/mol)
C-S	C[S](=O)=O + [CH2]OC(=O)c1cccc(F)c1	280
C-S	[CH3] + O=C(OC[S](=O)=O)c1cccc(F)c1	302
C-O	[CH2]S(C)(=O)=O + [O]C(=O)c1cccc(F)c1	368
C-H	CS(=O)(=O)[CH]OC(=O)c1cccc(F)c1 + [H]	415
C-O	CS(=O)(=O)C[O] + O=[C]c1cccc(F)c1	420
C-H	[CH2]S(=O)(=O)COC(=O)c1cccc(F)c1 + [H]	437
C-C	CS(=O)(=O)CO[C]=O + Fc1c[c]ccc1	456
C-H	CS(=O)(=O)COC(=O)c1c[c]cc(F)c1 + [H]	475
C-H	CS(=O)(=O)COC(=O)c1[c]ccc(F)c1 + [H]	482
C-H	CS(=O)(=O)COC(=O)c1cc[c]c(F)c1 + [H]	483
C-H	CS(=O)(=O)COC(=O)c1[c]c(F)ccc1 + [H]	488
C-F	CS(=O)(=O)COC(=O)c1c[c]ccc1 + [F]	528

CS(=O)(=O)COC(=O)c1cccc(N)c1:

bond	radicals formed	bond dissociation enthalpy (kJ/mol)
C-S	C[S](=O)=O + [CH2]OC(=O)c1cccc(N)c1	281
C-S	[CH3] + Nc1cccc(C(=O)OC[S](=O)=O)c1	301
C-O	[CH2]S(C)(=O)=O + Nc1cccc(C([O])=O)c1	367
N-H	CS(=O)(=O)COC(=O)c1cccc([NH])c1 + [H]	388
C-H	CS(=O)(=O)[CH]OC(=O)c1cccc(N)c1 + [H]	413
C-O	CS(=O)(=O)C[O] + Nc1cccc([C]=O)c1	420
C-H	[CH2]S(=O)(=O)COC(=O)c1cccc(N)c1 + [H]	437
C-N	CS(=O)(=O)COC(=O)c1c[c]ccc1 + [NH2]	440
C-C	CS(=O)(=O)CO[C]=O + Nc1c[c]ccc1	460
C-H	CS(=O)(=O)COC(=O)c1c[c]cc(N)c1 + [H]	473
C-H	CS(=O)(=O)COC(=O)c1cc[c]c(N)c1 + [H]	475
C-H	CS(=O)(=O)COC(=O)c1[c]c(N)ccc1 + [H]	480
C-H	CS(=O)(=O)COC(=O)c1[c]ccc(N)c1 + [H]	482